Geometry, calculated (gas phase, Å, at the energy minimum)

33
C11H16N4OS
H -3.363 0.515 3.244
H 3.967 0.800 2.052
C -1.476 0.026 -1.735
H 0.471 0.952 0.458
N 0.765 1.729 1.039
C 2.322 0.317 -0.913
H -2.392 -2.079 1.981
C -2.240 0.126 0.189
C -3.522 0.462 2.170
H -0.777 -1.426 1.645
N -2.298 -0.005 1.546
H 1.967 -0.843 -4.355
H 2.458 -2.251 -3.412
N -3.119 0.810 -0.504
C 3.057 0.628 1.497
H 0.345 1.606 1.950
C 0.826 -1.163 -2.544
O -2.581 0.759 -1.821
H 0.969 -2.310 -4.374
C 3.017 1.116 0.057
H -3.765 1.451 1.792
C 2.192 1.798 1.125
C 1.646 -0.349 -1.661
C -1.732 -1.216 2.115
H 2.556 -0.310 1.688
N -1.199 -0.409 -0.544
C 1.601 -1.675 -3.756
S -0.602 -0.225 -3.208
H 3.883 1.650 -0.305
H 2.563 2.771 1.420
H 0.405 -1.995 -1.981
H -4.366 -0.204 1.965
H -1.579 -1.056 3.181

Structure: C[C@@H](C#C[C@@H]1C[C@@H]1N)Sc1nc(N(C)C)no1